Computed conformers of CO[C@H]1C[C@H](C(F)(F)F)CCC1=O (gas phase, atoms numbered as in the SMILES, hydrogens last, machine-learned potential, ±0.4 kJ/mol)

{"conformer": "1", "shape": "C1-O2-C3-C4 172°; C4-C5-C6-F7 -61°", "delta_e_kj_per_mol": 0.0}
{"conformer": "2", "shape": "C1-O2-C3-C4 77°; C4-C5-C6-F7 178°", "delta_e_kj_per_mol": 6.3}
{"conformer": "3", "shape": "C1-O2-C3-C4 164°; C4-C5-C6-F7 56°", "delta_e_kj_per_mol": 10.3}
{"conformer": "4", "shape": "C1-O2-C3-C4 165°; C4-C5-C6-F7 -68°", "delta_e_kj_per_mol": 14.5}